**Tautomeric equilibria (computed, gas phase, 298.15 K, machine-learned potential, ±0.02 eV)**

tautomer A	tautomer B	ΔH (A to B) (eV)	ΔG (A to B) (eV)
CC(=O)OCOCC(N)=O	CC(=O)OCOCC(=N)O	0.481	0.539
CC(=O)OCOCC(N)=O	C=C(O)OCOC=C(N)O	2.157	2.189
CC(=O)OCOCC(N)=O	C=C(O)OCOCC(=N)O	1.667	1.732
CC(=O)OCOCC(N)=O	C=C(O)OCOCC(N)=O	1.112	1.180